Effects of one substituent (calculated, gas phase, 298.15 K, from a machine-learned potential, ±0.6 kcal/mol)

Addition of bromine to the C=C bond with BrBr:

substituent: molecule, product, reaction enthalpy (kcal/mol)
H: C1=CC1c1ccco1, BrC1C(Br)C1c1ccco1, -47.1
methoxy: COC1=CC1c1ccco1, COC1(Br)C(Br)C1c1ccco1, -46.7
methoxymethyl: COCC1=CC1c1ccco1, COCC1(Br)C(Br)C1c1ccco1, -46.5
2-hydroxyethyl: OCCC1=CC1c1ccco1, OCCC1(Br)C(Br)C1c1ccco1, -43.5
amino: NC1=CC1c1ccco1, NC1(Br)C(Br)C1c1ccco1, -43.2
4-nitrophenyl: O=[N+]([O-])c1ccc(C2=CC2c2ccco2)cc1, O=[N+]([O-])c1ccc(C2(Br)C(Br)C2c2ccco2)cc1, -42.0

Bond dissociation enthalpy:

substituent: molecule, product, bond dissociation enthalpy (kcal/mol)
amino: CC(=O)OCC#CCN, [CH2]OC(C)=O + [C]#CCN, 120.7
H: CC#CCOC(C)=O, [C]#CC + [CH2]OC(C)=O, 121.0
isopropyl: CC(=O)OCC#CCC(C)C, [CH2]OC(C)=O + [C]#CCC(C)C, 121.0
methoxy: COCC#CCOC(C)=O, [C]#CCOC + [CH2]OC(C)=O, 121.2
hydroxy: CC(=O)OCC#CCO, [CH2]OC(C)=O + [C]#CCO, 121.4
cyclopropyl: CC(=O)OCC#CCC1CC1, [CH2]OC(C)=O + [C]#CCC1CC1, 121.4
mercapto: CC(=O)OCC#CCS, [CH2]OC(C)=O + [C]#CCS, 121.4
tert-butyl: CC(=O)OCC#CCC(C)(C)C, [CH2]OC(C)=O + [C]#CCC(C)(C)C, 121.5
formyl: CC(=O)OCC#CCC=O, [CH2]OC(C)=O + [C]#CCC=O, 121.6
methoxycarbonyl: COC(=O)CC#CCOC(C)=O, [C]#CCC(=O)OC + [CH2]OC(C)=O, 121.7
fluoro: CC(=O)OCC#CCF, [CH2]OC(C)=O + [C]#CCF, 121.9
bromo: CC(=O)OCC#CCBr, [CH2]OC(C)=O + [C]#CCBr, 122.0
trifluoromethyl: CC(=O)OCC#CCC(F)(F)F, [CH2]OC(C)=O + [C]#CCC(F)(F)F, 122.0
phenyl: CC(=O)OCC#CCc1ccccc1, [CH2]OC(C)=O + [C]#CCc1ccccc1, 122.2
acetamido: CC(=O)NCC#CCOC(C)=O, [C]#CCNC(C)=O + [CH2]OC(C)=O, 122.2
carboxy: CC(=O)OCC#CCC(=O)O, [CH2]OC(C)=O + [C]#CCC(=O)O, 122.4
hydroxymethyl: CC(=O)OCC#CCCO, [CH2]OC(C)=O + [C]#CCCO, 122.4
acetyl: CC(=O)CC#CCOC(C)=O, [C]#CCC(C)=O + [CH2]OC(C)=O, 122.5
nitro: CC(=O)OCC#CC[N+](=O)[O-], [CH2]OC(C)=O + [C]#CC[N+](=O)[O-], 122.8
carbamoyl: CC(=O)OCC#CCC(N)=O, [CH2]OC(C)=O + [C]#CCC(N)=O, 124.1

Hydrolysis of the C(=O)-N bond with O:

nitro: O=CN(Cc1cccs1)C[N+](=O)[O-], O=CO + O=[N+]([O-])CNCc1cccs1, 4.0
bromo: O=CN(CBr)Cc1cccs1, BrCNCc1cccs1 + O=CO, 4.0
hydroxymethyl: O=CN(CCO)Cc1cccs1, O=CO + OCCNCc1cccs1, 8.4
4-pyridyl: O=CN(Cc1ccncc1)Cc1cccs1, O=CO + c1csc(CNCc2ccncc2)c1, 8.4
H: CN(C=O)Cc1cccs1, CNCc1cccs1 + O=CO, 8.7
4-fluorophenyl: O=CN(Cc1ccc(F)cc1)Cc1cccs1, Fc1ccc(CNCc2cccs2)cc1 + O=CO, 8.8
4-methoxyphenyl: COc1ccc(CN(C=O)Cc2cccs2)cc1, COc1ccc(CNCc2cccs2)cc1 + O=CO, 9.3